Calculated isomers of C15H30BNO6S (gas phase, 298.15 K, machine-learned potential, ±1.4 kJ/mol):

| isomer | enthalpy above the lowest of these (kJ/mol) |
| --- | --- |
| CCO[C@]12CCCCC[C@H](S(=O)(=O)NB(O)O)[C@@H]1CCC[C@@H]2OC | 11 |
| CCO[C@]12CCCCC[C@H](S(=O)(=O)NB(O)O)[C@H]1CCC[C@H]2OC | 7 |
| CCO[C@]12CCCCC[C@H](S(=O)(=O)NB(O)O)[C@H]1CCC[C@@H]2OC | 6 |
| CCO[C@]12CCCCC[C@H](S(=O)(=O)NB(O)O)[C@@H]1CCC[C@H]2OC | 0 |